# Calculated bonds broken and formed (isolated molecules, 298.15 K, bond dissociation enthalpies in kcal/mol, from a machine-learned potential, ±0.5 kcal/mol)

C=CC(=C)S(C)(=O)=O + Br (hydrogen bromide) → C=C(C=CBr)S(C)(=O)=O + [H][H] (hydrogen); broken C-H in C=CC(=C)S(C)(=O)=O 111.9, Br-H in Br (hydrogen bromide) 87.2; formed C-Br in C=C(C=CBr)S(C)(=O)=O 80.7, H-H in [H][H] (hydrogen) 104.1; ΔH 199.1 - 184.8 = 14.3 kcal/mol